# Enthalpies of isomers (computed, gas phase, 298.15 K)

## C10H19NO (±0.5 kcal/mol)

| isomer | enthalpy above the lowest of these (kcal/mol) |
| --- | --- |
| CC[C@@H]1CCCCC[C@H]1C(N)=O | 0.0 |
| OC[C@@H]1CCC[C@@H]2CCCN[C@H]21 | 10.6 |
| OCC[C@@H]1C[C@@H]2CCCC[C@@H]2N1 | 15.2 |
| CO[C@@H]1CC[C@@H]2CCCC[C@H]2N1 | 15.8 |
| CC(=O)[C@@H]1CCCN1C(C)(C)C | 20.5 |
| C[C@@H]1N[C@@H]2CCC[C@@]2(C)CCO1 | 22.1 |
| CO[C@@H]1CCC[C@@H]2CC[C@@H](N)[C@@H]21 | 22.1 |
| CN[C@@H]1CC[C@H]2CCOC[C@@H]2C1 | 22.8 |
| CO[C@@H]1CCC[C@@H]2CCNC[C@H]21 | 23.2 |
| C1CCO[C@@H]2NCCC[C@@H]2CC1 | 25.6 |
| C1CCO[C@@H]2CNCC[C@@H]2CC1 | 31.4 |
| C1COCC[C@@H]2CCNC[C@H]2C1 | 31.9 |

## C11H9F3N2OS (±0.3 kcal/mol)

| isomer | enthalpy above the lowest of these (kcal/mol) |
| --- | --- |
| O=C[C@@H]1[C@@H]2Cc3cncnc3[C@@H]2[C@@H]1SC(F)(F)F | 0.0 |
| O=C[C@@H]1[C@@H]2Cc3cncnc3[C@@H]2[C@H]1SC(F)(F)F | 0.1 |
| O=C[C@@H]1[C@H]2Cc3cncnc3[C@@H]2[C@H]1SC(F)(F)F | 23.9 |
| O=C[C@@H]1[C@@H]2Cc3cncnc3[C@H]2[C@@H]1SC(F)(F)F | 24.7 |

## C4H3BrO (±0.3 kcal/mol)

| isomer | enthalpy above the lowest of these (kcal/mol) |
| --- | --- |
| Brc1ccoc1 | 0.0 |
| Brc1ccco1 | 0.3 |
| O=C=C/C=C\Br | 10.6 |
| C#CCC(=O)Br | 18.7 |
| O=CC=C=CBr | 26.3 |

## C15H25NO3S (±0.9 kcal/mol)

| isomer | enthalpy above the lowest of these (kcal/mol) |
| --- | --- |
| O[C@@H]1CO[C@@]2([C@@H](O)[C@H]3CN[C@H]4SCCC[C@@H]34)CCC[C@@H]12 | 0.0 |
| CO[C@@H]1C[C@@H](CC(=O)[C@H]2CN[C@@H]3SCC[C@@H]3C2)CCO1 | 1.3 |
| CO[C@@H]1C[C@@H]2NCC[C@]2(C(C)=O)[C@@H](COC2CCC2)S1 | 32.4 |
| CS(=O)(=O)[C@@H]1CC[C@@H]2CC[C@]2(C(=O)C2CCC2)CCN1 | 33.9 |

## C8H16N2O3 (±0.2 kcal/mol)

| isomer | enthalpy above the lowest of these (kcal/mol) |
| --- | --- |
| CO[C@@H]1C[C@@H](/C=N/O)[C@@H](OC)CN1 | 0.0 |
| CO[C@@H]1C[C@@H](/C=N/O)[C@H](OC)CN1 | 0.3 |
| CO[C@@H]1C[C@@H](/C=N\O)[C@@H](OC)CN1 | 0.8 |
| CO[C@@H]1C[C@H](/C=N/O)[C@@H](OC)CN1 | 1.7 |

## C6H11NO2S (±0.2 kcal/mol)

| isomer | enthalpy above the lowest of these (kcal/mol) |
| --- | --- |
| C1NC[C@@H]2OCSC[C@H]2O1 | 0.0 |
| C1NC[C@@H]2OCSC[C@@H]2O1 | 2.3 |

## C6H10O2 (±0.4 kcal/mol)

| isomer | enthalpy above the lowest of these (kcal/mol) |
| --- | --- |
| CCC(=C=O)CCO | 0.0 |
| CCCC(=C=O)CO | 0.2 |
| O/C=C\C=C/CCO | 3.2 |
| O[C@@H]1O[C@H]1C1CCC1 | 19.3 |

## C7H15BClNO3 (±0.6 kcal/mol)

| isomer | enthalpy above the lowest of these (kcal/mol) |
| --- | --- |
| OCN1CCCCC[C@@]1(Cl)B(O)O | 0.0 |
| CO[C@@H]1[C@@H](C)C[C@H](B(O)O)N1CCl | 4.0 |